## Dissociation curves (computed, gas phase, molecules kept rigid in the shapes that they have in contact, zero with the same shapes far apart, ±0.004 eV)

### COC(=O)C=O and CC(N)=O, C···O

distance (Å): energy (eV)
2.23: -0.238
2.43: -0.375
2.63: -0.408
2.83: -0.390
3.03: -0.348
3.33: -0.274
3.63: -0.208
4.13: -0.127
4.63: -0.078
5.63: -0.030
6.63: -0.014
8.63: -0.005

### C[C@@H](N)[SiH3] and C1CO1, N···C

2.84: -0.076
3.04: -0.189
3.24: -0.215
3.44: -0.201
3.64: -0.175
3.94: -0.133
4.24: -0.099
4.74: -0.061
5.24: -0.039
6.24: -0.018
7.24: -0.009
9.24: -0.004

### N#Cc1ccccc1 and CSSC, C···S

3.19: -0.114
3.39: -0.184
3.59: -0.200
3.79: -0.190
3.99: -0.169
4.29: -0.134
4.59: -0.102
5.09: -0.064
5.59: -0.040
6.59: -0.018
7.59: -0.009
9.59: -0.003